# Enthalpies of isomers (calculated, gas phase, 298.15 K)

## C7H9F3O3 (±0.2 kcal/mol)

isomer: relative enthalpy (kcal/mol)
C=C[C@H](O/C=C\OC)OC(F)(F)F: 1.1
C=C[C@H](O/C=C/OC)OC(F)(F)F: 0.0

## C7H15NO2S (±0.5 kcal/mol)

CSCOC(=O)[C@H](N)C(C)C: 4.1
CC(C)(C)[C@H](N)C(=O)OCS: 0.0
CS[C@H](N)C(=O)OCC(C)C: 1.1

## C9H13BF3N5O2 (±0.3 kcal/mol)

CN(CNc1ncccn1)[C@]1(C(F)(F)F)C[N@]1B(O)O: 0.0
CN(CNc1ncccn1)[C@]1(C(F)(F)F)C[N@@]1B(O)O: 2.6

## C7H11O2P (±0.5 kcal/mol)

CC(=O)OC=C=CP(C)C: 53.8
C#CCC(=O)OCP(C)C: 58.4
C=C/C=C(/C(=O)O)P(C)C: 29.3
CP(C)CC(=C=O)[C@H]1CO1: 70.7
CP(C)(=O)Cc1ccco1: 0.0
CC(=O)CC(=C=O)P(C)C: 36.2
CP(C)C(=C=O)C[C@H]1CO1: 65.6
C#CCC(=O)[C@H](O)P(C)C: 64.6

## C13H24FNOSi (±0.3 kcal/mol)

C#CC[Si@](C)(CCC)[C@@]1(F)CCC[C@H](CO)N1: 1.3
C#CC[Si@](C)(CCC)[C@]1(F)CCC[C@@H](CO)N1: 6.1
C#CC[Si@](C)(CCC)[C@@]1(F)CCC[C@@H](CO)N1: 5.4
C#CC[Si@](C)(CCC)[C@]1(F)CCC[C@H](CO)N1: 0.0

## C5H10O4 (±0.4 kcal/mol)

O=C(O)C[C@H](O)CCO: 0.0
COOC(=O)CCCO: 72.0
CC(=O)OOCCCO: 67.2
COCOC(=O)COC: 34.5
CC(=O)C[C@H](O)COO: 74.5
COCCOOC(C)=O: 79.7
COCC(=O)OCCO: 26.9
COC[C@H](O)CC(=O)O: 10.5

## C7H12S (±0.18 kcal/mol)

CS[C@H]1[C@H]2CCC[C@H]21: 2.5
CS[C@@H]1[C@H]2CCC[C@H]21: 0.0

## C12H10ClN (±0.6 kcal/mol)

N#CC1=CCC[C@H]1c1ccc(Cl)cc1: 0.0
N#C/C(=C/c1ccc(Cl)cc1)C1CC1: 21.2
N#CCC1=C[C@H](c2ccc(Cl)cc2)C1: 24.2
N#Cc1ccc([C@H]2C=C(CCl)C2)cc1: 23.1